Computed deprotonation enthalpies (gas phase, 298.15 K, ±0.6 kcal/mol)

CC(C)OC(=O)Cc1cccs1:

| ion formed | atom | deprotonation enthalpy (kcal/mol) |
| --- | --- | --- |
| CC(C)OC(=O)[CH-]c1cccs1 | C | 350.8 |

CC(C)OC(=O)Cc1ccncc1:

| ion formed | atom | deprotonation enthalpy (kcal/mol) |
| --- | --- | --- |
| CC(C)OC(=O)[CH-]c1ccncc1 | C | 343.8 |

CC(CBr)OC(=O)CCC#N:

| ion formed | atom | deprotonation enthalpy (kcal/mol) |
| --- | --- | --- |
| CC(CBr)OC(=O)[CH-]CC#N | C | 351.1 |
| CC(CBr)OC(=O)C[CH-]C#N | C | 362.7 |

CC(CBr)OC(=O)Cc1ccc(Cl)cc1:

| ion formed | atom | deprotonation enthalpy (kcal/mol) |
| --- | --- | --- |
| CC(CBr)OC(=O)[CH-]c1ccc(Cl)cc1 | C | 342.2 |

CC(CBr)OC(=O)Cc1ccc([N+](=O)[O-])cc1:

| ion formed | atom | deprotonation enthalpy (kcal/mol) |
| --- | --- | --- |
| CC(CBr)OC(=O)[CH-]c1ccc([N+](=O)[O-])cc1 | C | 330.4 |

CC(CC(=O)O)OC(=O)CC1CC1:

| ion formed | atom | deprotonation enthalpy (kcal/mol) |
| --- | --- | --- |
| CC(CC(=O)[O-])OC(=O)CC1CC1 | O | 340.4 |
| CC([CH-]C(=O)O)OC(=O)CC1CC1 | C | 357.6 |
| CC(CC(=O)O)OC(=O)[CH-]C1CC1 | C | 364.8 |